# Effects of one substituent (computed, gas phase, 298.15 K, ±0.5 kcal/mol)

## Bond dissociation enthalpy

substituent	molecule	product	bond dissociation enthalpy (kcal/mol)
carbamoyl	NC(=O)CNS(=O)(=O)c1cccc(N)c1	NC(=O)CNS(=O)(=O)c1[c]c(N)ccc1 + [H]	114.6
aminomethyl	NCCNS(=O)(=O)c1cccc(N)c1	NCCNS(=O)(=O)c1[c]c(N)ccc1 + [H]	114.7
dimethylamino	CN(C)CNS(=O)(=O)c1cccc(N)c1	CN(C)CNS(=O)(=O)c1[c]c(N)ccc1 + [H]	114.7
carboxy	Nc1cccc(S(=O)(=O)NCC(=O)O)c1	Nc1[c]c(S(=O)(=O)NCC(=O)O)ccc1 + [H]	114.7
cyano	N#CCNS(=O)(=O)c1cccc(N)c1	N#CCNS(=O)(=O)c1[c]c(N)ccc1 + [H]	114.8
ethynyl	C#CCNS(=O)(=O)c1cccc(N)c1	C#CCNS(=O)(=O)c1[c]c(N)ccc1 + [H]	114.8
methoxy	COCNS(=O)(=O)c1cccc(N)c1	COCNS(=O)(=O)c1[c]c(N)ccc1 + [H]	114.8
vinyl	C=CCNS(=O)(=O)c1cccc(N)c1	C=CCNS(=O)(=O)c1[c]c(N)ccc1 + [H]	114.9
methyl	CCNS(=O)(=O)c1cccc(N)c1	CCNS(=O)(=O)c1[c]c(N)ccc1 + [H]	114.9
isopropyl	CC(C)CNS(=O)(=O)c1cccc(N)c1	CC(C)CNS(=O)(=O)c1[c]c(N)ccc1 + [H]	114.9
mercapto	Nc1cccc(S(=O)(=O)NCS)c1	Nc1[c]c(S(=O)(=O)NCS)ccc1 + [H]	114.9
cyclopropyl	Nc1cccc(S(=O)(=O)NCC2CC2)c1	Nc1[c]c(S(=O)(=O)NCC2CC2)ccc1 + [H]	114.9
ethyl	CCCNS(=O)(=O)c1cccc(N)c1	CCCNS(=O)(=O)c1[c]c(N)ccc1 + [H]	114.9
chloro	Nc1cccc(S(=O)(=O)NCCl)c1	Nc1[c]c(S(=O)(=O)NCCl)ccc1 + [H]	114.9
trifluoromethyl	Nc1cccc(S(=O)(=O)NCC(F)(F)F)c1	Nc1[c]c(S(=O)(=O)NCC(F)(F)F)ccc1 + [H]	114.9
methylthio	CSCNS(=O)(=O)c1cccc(N)c1	CSCNS(=O)(=O)c1[c]c(N)ccc1 + [H]	114.9
amino	NCNS(=O)(=O)c1cccc(N)c1	NCNS(=O)(=O)c1[c]c(N)ccc1 + [H]	115.0
acetamido	CC(=O)NCNS(=O)(=O)c1cccc(N)c1	CC(=O)NCNS(=O)(=O)c1[c]c(N)ccc1 + [H]	115.1
hydroxymethyl	Nc1cccc(S(=O)(=O)NCCO)c1	Nc1[c]c(S(=O)(=O)NCCO)ccc1 + [H]	115.1
hydroxy	Nc1cccc(S(=O)(=O)NCO)c1	Nc1[c]c(S(=O)(=O)NCO)ccc1 + [H]	115.1

substituent	molecule	product	bond dissociation enthalpy (kcal/mol)
bromo	C#CCC(C)CBr	C#CCC([CH2])CBr + [H]	101.9
methyl	C#CCC(C)CC	C#CCC([CH2])CC + [H]	102.0
dimethylamino	C#CCC(C)CN(C)C	C#CCC([CH2])CN(C)C + [H]	102.0
benzyl	C#CCC(C)CCc1ccccc1	C#CCC([CH2])CCc1ccccc1 + [H]	102.0
amino	C#CCC(C)CN	C#CCC([CH2])CN + [H]	102.0
isopropyl	C#CCC(C)CC(C)C	C#CCC([CH2])CC(C)C + [H]	102.0
fluoro	C#CCC(C)CF	C#CCC([CH2])CF + [H]	102.1
methoxy	C#CCC(C)COC	C#CCC([CH2])COC + [H]	102.1
acetoxy	C#CCC(C)COC(C)=O	C#CCC([CH2])COC(C)=O + [H]	102.1
carbamoyl	C#CCC(C)CC(N)=O	C#CCC([CH2])CC(N)=O + [H]	102.2
formyl	C#CCC(C)CC=O	C#CCC([CH2])CC=O + [H]	102.3
ethynyl	C#CCC(C)CC#C	C#CCC([CH2])CC#C + [H]	102.3
methoxycarbonyl	C#CCC(C)CC(=O)OC	C#CCC([CH2])CC(=O)OC + [H]	102.3
carboxy	C#CCC(C)CC(=O)O	C#CCC([CH2])CC(=O)O + [H]	102.4
trifluoromethyl	C#CCC(C)CC(F)(F)F	C#CCC([CH2])CC(F)(F)F + [H]	102.4
ethyl	C#CCC(C)CCC	C#CCC([CH2])CCC + [H]	102.4
nitro	C#CCC(C)C[N+](=O)[O-]	C#CCC([CH2])C[N+](=O)[O-] + [H]	102.4
acetyl	C#CCC(C)CC(C)=O	C#CCC([CH2])CC(C)=O + [H]	102.5
cyano	C#CCC(C)CC#N	C#CCC([CH2])CC#N + [H]	102.6
methylsulfonyl	C#CCC(C)CS(C)(=O)=O	C#CCC([CH2])CS(C)(=O)=O + [H]	102.9

## Deprotonation enthalpy

substituent	molecule	product	deprotonation enthalpy (kcal/mol)
formyl	CCCNC(=O)OCC=O	CCCNC(=O)O[CH-]C=O	348.4
nitro	CCCNC(=O)OC[N+](=O)[O-]	CCCNC(=O)O[CH-][N+](=O)[O-]	353.2
acetyl	CCCNC(=O)OCC(C)=O	CCCNC(=O)O[CH-]C(C)=O	361.5
methylsulfonyl	CCCNC(=O)OCS(C)(=O)=O	CCCNC(=O)O[CH-]S(C)(=O)=O	365.5
carboxy	CCCNC(=O)OCC(=O)O	CCCNC(=O)O[CH-]C(=O)O	365.6
methoxycarbonyl	CCCNC(=O)OCC(=O)OC	CCCNC(=O)O[CH-]C(=O)OC	368.3
cyano	CCCNC(=O)OCC#N	CCCNC(=O)O[CH-]C#N	368.4
carbamoyl	CCCNC(=O)OCC(N)=O	CCCNC(=O)O[CH-]C(N)=O	373.3